Bond strengths, computed (isolated molecules, 298.15 K, from a machine-learned potential, ±0.4 kcal/mol)

C=C(C)CC(=N)N:

bond	radicals formed	bond dissociation enthalpy (kcal/mol)
C-C	[CH2]C(=C)C + N=[C]N	77.8
C-H	C=C(C)[CH]C(=N)N + [H] (hydrogen atom)	86.2
C-H	[CH2]C(=C)CC(=N)N + [H] (hydrogen atom)	89.4
C-C	C=[C]C + [CH2]C(=N)N	93.0
N-H	C=C(C)CC(=[N])N + [H] (hydrogen atom)	95.8
C-N	C=C(C)C[C]=N + [NH2] (amino radical)	98.5
C-C	C=[C]CC(=N)N + [CH3] (methyl radical)	100.7
N-H	C=C(C)CC([NH])=N + [H] (hydrogen atom)	101.2
C-H	[CH]=C(C)CC(=N)N + [H] (hydrogen atom)	112.2

C=CCCC(=N)N:

bond	radicals formed	bond dissociation enthalpy (kcal/mol)
C-C	[CH2]C=C (allyl radical) + [CH2]C(=N)N	67.9
C-H	C=C[CH]CC(=N)N + [H] (hydrogen atom)	84.4
C-C	[CH2]CC=C + N=[C]N	89.7
C-H	C=CC[CH]C(=N)N + [H] (hydrogen atom)	91.6
N-H	C=CCCC(=[N])N + [H] (hydrogen atom)	95.7
C-N	C=CCC[C]=N + [NH2] (amino radical)	95.9
C-C	[CH]=C (vinyl radical) + [CH2]CC(=N)N	100.1
N-H	C=CCCC([NH])=N + [H] (hydrogen atom)	100.7
C-H	C=[C]CCC(=N)N + [H] (hydrogen atom)	107.8
C-H	[CH]=CCCC(=N)N + [H] (hydrogen atom)	111.7

CC#CCC(=N)N:

bond	radicals formed	bond dissociation enthalpy (kcal/mol)
C-C	[CH2]C#CC + N=[C]N	78.5
C-H	CC#C[CH]C(=N)N + [H] (hydrogen atom)	83.2
C-H	[CH2]C#CCC(=N)N + [H] (hydrogen atom)	91.4
N-H	CC#CCC(=[N])N + [H] (hydrogen atom)	96.4
C-N	CC#CC[C]=N + [NH2] (amino radical)	99.2
N-H	CC#CCC([NH])=N + [H] (hydrogen atom)	100.2
C-C	[C]#CC + [CH2]C(=N)N	117.8
C-C	[CH3] (methyl radical) + [C]#CCC(=N)N	126.2